Computed forces (±9 meV/Å), one bond to hydrogen stretched or pressed. Atoms in the order of the SMILES, hydrogens last

| molecule | bond | relaxed length (Å) | length (Å) | force on H, away from its neighbour (meV/Å) | energy above the relaxed shape (meV) |
| --- | --- | --- | --- | --- | --- |
| C#CC[SiH2]OCO | C6–H13 | 1.089 | 1.417 | -4326 | 968 |
| C#CCC[C@@H](C=O)c1ccncc1 | C6–H20 | 1.105 | 1.437 | -3870 | 889 |
| CC(=O)CC(=O)C(=O)C[Si](C)(C)C | C11–H22 | 1.090 | 1.200 | -2649 | 161 |
| COC(=O)/N=C\C=C/c1ccco1 | C12–H22 | 1.074 | 1.288 | -4418 | 576 |
| CP(C)C1=C[C@@H](B(O)O)C1 | O8–H19 | 0.960 | 1.151 | -5280 | 630 |
| S/C=C\c1cccc(S)c1 | S1–H11 | 1.336 | 1.738 | -3882 | 1119 |
| CN(C)C[C@@H](Br)CC=O | C7–H19 | 1.091 | 1.199 | -2655 | 161 |